**Calculated proton affinities (isolated molecules, 298.15 K, ±0.5 kcal/mol)**

O=C(NCO)NCCl:

ion formed: atom; proton affinity (kcal/mol)
OCNC(=[OH+])NCCl: O; 210.1

C#CCC1CC1S:

C#CCC1CC1[SH2+]: S; 192.2

CC(CC(=O)O)C1CC1:

CC(CC(O)=[OH+])C1CC1: O; 201.2

CC(C)(C)CC=S:

CC(C)(C)CC=[SH+]: S; 199.4

O=[N+]([O-])CN=CCCl:

O=[N+]([O-])C[NH+]=CCCl: N; 205.3

c1csc(C2CC2)n1:

c1csc(C2CC2)[nH+]1: N; 222.1

O=CNc1cccnc1:

O=CNc1ccc[nH+]c1: N; 223.9
[OH+]=CNc1cccnc1: O; 200.4

C=CC1CCCC(O)O1:

C=CC1CCCC(O)[OH+]1: O; 202.8

CC=NCCO:

CC=[NH+]CCO: N; 226.7

C#Cc1nc(C)cs1:

C#Cc1[nH+]c(C)cs1: N; 220.2

C=CCNCC1CC1:

C=CC[NH2+]CC1CC1: N; 228.9